Conformers, calculated (isolated molecules, atoms numbered as in the SMILES, hydrogens last, ±0.4 kJ/mol):

CC(C)COC(=O)OCc1ccc(Cl)cc1:

conformer: shape, energy above the lowest (kJ/mol)
1: C1-C2-C4-O5 -57°; C2-C4-O5-C6 -81°; C4-O5-C6-O7 -3°; O5-C6-O8-C9 -177°; C6-O8-C9-C10 82°, 0.0
2: C1-C2-C4-O5 61°; C2-C4-O5-C6 179°; C4-O5-C6-O7 -1°; O5-C6-O8-C9 176°; C6-O8-C9-C10 -83°, 0.9
3: C1-C2-C4-O5 -62°; C2-C4-O5-C6 -176°; C4-O5-C6-O7 0°; O5-C6-O8-C9 -175°; C6-O8-C9-C10 83°, 1.0
4: C1-C2-C4-O5 62°; C2-C4-O5-C6 178°; C4-O5-C6-O7 0°; O5-C6-O8-C9 176°; C6-O8-C9-C10 -84°, 2.0
5: C1-C2-C4-O5 -175°; C2-C4-O5-C6 -107°; C4-O5-C6-O7 -2°; O5-C6-O8-C9 175°; C6-O8-C9-C10 -82°, 2.8

CC(C)COC(=O)OCc1ccc(N)cc1:

1: C1-C2-C4-O5 58°; C2-C4-O5-C6 82°; C4-O5-C6-O7 4°; O5-C6-O8-C9 175°; C6-O8-C9-C10 -81°, 0.0
2: C1-C2-C4-O5 62°; C2-C4-O5-C6 -175°; C4-O5-C6-O7 0°; O5-C6-O8-C9 -175°; C6-O8-C9-C10 84°, 1.0
3: C1-C2-C4-O5 -177°; C2-C4-O5-C6 179°; C4-O5-C6-O7 0°; O5-C6-O8-C9 176°; C6-O8-C9-C10 -83°, 1.0
4: C1-C2-C4-O5 -175°; C2-C4-O5-C6 -101°; C4-O5-C6-O7 -6°; O5-C6-O8-C9 -172°; C6-O8-C9-C10 77°, 1.2
5: C1-C2-C4-O5 63°; C2-C4-O5-C6 -102°; C4-O5-C6-O7 -4°; O5-C6-O8-C9 -175°; C6-O8-C9-C10 84°, 1.3

CCCOC(=O)OCC=O:

1: C1-C2-C3-O4 -60°; C2-C3-O4-C5 -81°; C3-O4-C5-O6 -5°; O4-C5-O7-C8 -173°; C5-O7-C8-C9 73°, 0.0
2: C1-C2-C3-O4 64°; C2-C3-O4-C5 -179°; C3-O4-C5-O6 -1°; O4-C5-O7-C8 -174°; C5-O7-C8-C9 74°, 0.8
3: C1-C2-C3-O4 -60°; C2-C3-O4-C5 -82°; C3-O4-C5-O6 -2°; O4-C5-O7-C8 179°; C5-O7-C8-C9 70°, 1.1
4: C1-C2-C3-O4 -60°; C2-C3-O4-C5 -83°; C3-O4-C5-O6 -1°; O4-C5-O7-C8 174°; C5-O7-C8-C9 -74°, 1.7
5: C1-C2-C3-O4 65°; C2-C3-O4-C5 -104°; C3-O4-C5-O6 0°; O4-C5-O7-C8 174°; C5-O7-C8-C9 -73°, 3.2